Geometry and vibrations of C#Cc1cc(O)cc([N+](=O)[O-])c1, C8H5NO3 (calculated, gas phase, Å, at the energy minimum)

Frequencies (harmonic, cm-1): 47, 116, 118, 177, 220, 236, 356, 362, 364, 406, 446, 498, 521, 546, 612, 613, 643, 670, 683, 761, 787, 883, 905, 918, 943, 1000, 1014, 1113, 1164, 1198, 1292, 1328, 1350, 1387, 1489, 1509, 1599, 1631, 1678, 2173, 3216, 3218, 3246, 3462, 3840
Zero-point energy: 72.5 kcal/mol
Entropy at 298.15 K (vibrations below 60 cm^-1 counted as 60): 415.8 J/(mol K)
Rotational constants (GHz): 1.258, 0.749, 0.470

17
C8H5NO3
C 1.697 1.952 2.826
C 1.222 1.306 1.926
C 0.655 0.544 0.856
C 1.456 -0.333 0.124
C 0.908 -1.074 -0.918
O 1.745 -1.906 -1.589
C -0.437 -0.950 -1.242
C -1.206 -0.070 -0.496
N -2.630 0.062 -0.839
O -3.293 0.865 -0.201
O -3.060 -0.641 -1.741
C -0.702 0.684 0.545
H 2.114 2.523 3.618
H 2.504 -0.444 0.359
H 1.259 -2.362 -2.280
H -0.891 -1.512 -2.044
H -1.340 1.356 1.095